# Computed reaction enthalpies from bond strengths (isolated molecules, 298.15 K, bond dissociation enthalpies in kcal/mol, machine-learned potential, ±0.5 kcal/mol)

CC(=O)CCN=O + chlorine (ClCl) -> CC(=O)C(Cl)CN=O + hydrogen chloride (Cl); broken C-H in CC(=O)CCN=O 94.4, Cl-Cl in chlorine (ClCl) 57.8; formed C-Cl in CC(=O)C(Cl)CN=O 74.1, H-Cl in hydrogen chloride (Cl) 103.0; ΔH 152.2 - 177.1 = -24.9 kcal/mol